Calculated positions (Å) and forces (eV/Å, ±0.009), distorted molecules. Atoms in the order of the SMILES, hydrogens last

# COC(=O)/C=C/SC

Energy above the relaxed shape: 1.212 eV

atom,x (Å),y (Å),z (Å),Fx (eV/Å),Fy (eV/Å),Fz (eV/Å)
C1,-2.830,1.671,-1.432,-3.814,-2.937,0.618
O2,-1.510,1.664,-1.033,0.365,1.487,-1.014
C3,-1.071,0.533,-0.475,4.152,4.902,-1.104
O4,-1.696,-0.404,-0.300,-3.581,-5.222,1.101
C5,0.368,0.742,-0.203,0.426,-4.023,2.372
C6,0.975,-0.328,0.472,0.674,2.552,-1.970
S7,2.760,-0.308,0.800,-2.154,-0.440,0.201
C8,2.820,-1.913,1.594,2.196,-2.631,-3.133
H9,-3.130,0.790,-2.164,1.010,1.635,1.308
H10,-3.458,1.422,-0.478,0.705,0.650,-1.748
H11,-3.208,2.586,-1.889,0.846,0.140,0.295
H12,0.846,1.637,-0.467,0.531,0.988,-0.230
H13,0.404,-1.250,0.601,0.286,0.297,0.284
H14,3.893,-2.079,1.883,-1.094,0.183,-0.054
H15,2.591,-2.798,0.807,0.509,2.092,1.546
H16,2.179,-2.104,2.390,-1.054,0.324,1.530

# CC(=O)NN[C@@H](C(=O)O)S(C)(=O)=O

Energy above the relaxed shape: 0.524 eV

atom,x (Å),y (Å),z (Å),Fx (eV/Å),Fy (eV/Å),Fz (eV/Å)
C1,-3.422,-1.185,-0.525,-0.276,1.232,-1.436
C2,-2.261,-0.221,-0.782,-0.675,-0.996,-2.929
O3,-1.940,0.112,-1.936,-0.292,-0.126,1.467
N4,-1.597,0.192,0.286,-0.061,-0.736,2.950
N5,-0.445,0.936,0.209,0.215,1.091,-0.344
C6,0.629,0.224,-0.413,0.587,-0.184,-1.017
C7,1.533,1.195,-1.184,0.121,0.991,-0.440
O8,1.211,2.332,-1.409,-0.445,-0.265,0.395
O9,2.693,0.751,-1.659,0.226,-2.140,0.801
S10,1.555,-0.749,0.778,-4.965,1.623,4.092
C11,2.214,0.478,1.838,-0.809,1.357,1.019
O12,0.570,-1.515,1.550,1.274,0.863,-1.211
O13,2.608,-1.379,0.155,3.422,-2.370,-2.606
H14,-3.251,-2.095,-1.125,-0.043,0.365,0.534
H15,-3.545,-1.356,0.524,-0.228,-0.417,0.471
H16,-4.337,-0.678,-0.950,0.883,-0.615,0.565
H17,-1.696,-0.303,1.191,-0.055,0.585,-1.138
H18,-0.646,1.777,-0.348,0.365,-0.364,0.273
H19,0.286,-0.506,-1.160,-0.025,-0.079,0.048
H20,2.849,-0.185,-1.316,-0.051,1.404,-0.613
H21,2.939,1.103,1.302,-0.143,-0.300,0.106
H22,1.372,1.139,2.233,1.070,-1.006,-0.622
H23,2.684,-0.040,2.685,-0.096,0.089,-0.364

# N#CC[C@H]1CC[C@@H](c2ccncc2)CC1

Energy above the relaxed shape: 0.442 eV

atom,x (Å),y (Å),z (Å),Fx (eV/Å),Fy (eV/Å),Fz (eV/Å)
N1,3.469,-2.613,2.488,-2.952,1.888,1.156
C2,2.520,-2.001,2.870,2.823,-1.860,-1.019
C3,1.351,-1.223,3.312,0.778,-0.125,-0.537
C4,0.622,-0.605,2.134,-0.500,0.794,-0.108
C5,1.466,0.456,1.423,0.804,-0.523,-1.301
C6,1.026,0.621,-0.073,1.095,1.906,0.592
C7,-0.453,0.470,-0.182,-1.175,-0.987,-0.857
C8,-1.019,0.900,-1.500,0.622,-0.129,-1.585
C9,-0.474,0.411,-2.711,-0.115,-0.206,-0.154
C10,-1.033,0.804,-3.945,0.728,0.031,1.766
N11,-2.027,1.665,-4.015,-1.033,0.672,-0.416
C12,-2.555,2.159,-2.880,2.102,-1.696,-0.072
C13,-2.065,1.819,-1.629,-0.241,-0.269,0.702
C14,-0.837,-1.021,0.097,0.791,1.181,1.218
C15,0.151,-1.627,1.115,-1.215,0.168,0.550
H16,1.708,-0.454,3.971,0.241,0.479,0.338
H17,0.719,-1.852,3.901,-0.519,-0.558,0.263
H18,-0.267,-0.109,2.574,0.292,-0.232,-0.273
H19,1.458,1.418,1.904,-0.321,0.335,0.345
H20,2.533,0.164,1.401,-0.403,-0.101,0.153
H21,1.339,1.660,-0.406,-0.321,-1.144,0.269
H22,1.538,-0.073,-0.739,-0.001,-0.129,0.156
H23,-0.983,1.080,0.518,0.038,0.453,0.919
H24,0.372,-0.297,-2.733,-0.538,0.427,0.184
H25,-0.594,0.459,-4.860,-0.021,-0.163,-0.386
H26,-3.346,2.814,-2.979,-1.495,1.275,-0.265
H27,-2.545,2.216,-0.728,0.213,-0.027,-0.323
H28,-1.843,-1.034,0.480,-0.419,-0.125,0.195
H29,-0.829,-1.567,-0.806,0.085,-0.648,-1.038
H30,0.977,-2.079,0.627,0.931,-0.276,-0.526
H31,-0.332,-2.423,1.663,-0.276,-0.412,0.054

# [SiH3][C@@H]1CN=NN1

Energy above the relaxed shape: 0.989 eV

atom,x (Å),y (Å),z (Å),Fx (eV/Å),Fy (eV/Å),Fz (eV/Å)
Si1,-0.987,-1.217,0.907,4.800,0.520,1.451
C2,0.350,0.078,0.247,0.963,-2.086,3.020
C3,-0.259,1.209,-0.323,-1.551,5.295,-0.982
N4,0.723,1.687,-1.483,-2.131,0.711,2.395
N5,1.421,0.729,-1.637,2.956,-2.018,-2.185
N6,1.082,-0.412,-0.907,-0.055,-0.107,0.342
H7,-1.829,-1.571,-0.060,-2.447,-0.658,-2.596
H8,-0.172,-2.427,1.267,-0.339,0.257,-0.003
H9,-1.538,-0.687,2.093,-0.778,0.494,0.987
H10,1.070,0.445,1.075,-0.918,-0.842,-0.945
H11,-1.152,1.008,-0.865,-0.983,-0.157,-0.428
H12,-0.431,2.108,0.344,0.120,-1.182,-0.709
H13,1.912,-0.909,-0.639,0.361,-0.227,-0.348